**Calculated tautomeric equilibria (gas phase, 298.15 K, machine-learned potential, ±0.4 kcal/mol)**

tautomer A	tautomer B	ΔH (A to B) (kcal/mol)	ΔG (A to B) (kcal/mol)
CC(=O)CC(=O)OC(F)(F)F	CC(=O)C=C(O)OC(F)(F)F	5.9	6.8
CC(O)=CC(=O)OC(F)(F)F	CC(=O)C=C(O)OC(F)(F)F	9.7	9.3
C=C(O)C=C(O)OC(F)(F)F	CC(=O)C=C(O)OC(F)(F)F	-20.4	-20.7
C=C(O)CC(=O)OC(F)(F)F	CC(=O)C=C(O)OC(F)(F)F	-4.5	-4.7
CC(=O)CC(=O)Oc1ccccc1	CC(=O)C=C(O)Oc1ccccc1	5.2	6.0
C=C(O)CC(=O)Oc1ccccc1	CC(=O)C=C(O)Oc1ccccc1	-4.6	-4.8
C=C(O)C=C(O)Oc1ccccc1	CC(=O)C=C(O)Oc1ccccc1	-22.6	-23.0
CC(O)=CC(=O)Oc1ccccc1	CC(=O)C=C(O)Oc1ccccc1	8.0	7.6
CC(O)=CC(=O)P(C)C	CC(=O)C=C(O)P(C)C	0.8	0.6
C=C(O)C=C(O)P(C)C	CC(=O)C=C(O)P(C)C	-17.1	-17.5
C=C(O)CC(=O)P(C)C	CC(=O)C=C(O)P(C)C	-12.5	-12.6
CC(=O)CC(=O)P(C)C	CC(=O)C=C(O)P(C)C	-2.2	-1.6
C=C(O)C=C(O)S	CC(=O)C=C(O)S	-19.9	-19.9
CC(O)=CC(O)=S	CC(=O)C=C(O)S	2.5	1.5
C=C(O)CC(=O)S	CC(=O)C=C(O)S	-8.2	-8.6
CC(=O)CC(=O)S	CC(=O)C=C(O)S	1.6	2.2
C=C(O)C=C(O)S(C)(=O)=O	CC(=O)C=C(O)S(C)(=O)=O	-15.1	-15.4
CC(O)=CC(=O)S(C)(=O)=O	CC(=O)C=C(O)S(C)(=O)=O	2.6	2.6
C=C(O)CC(=O)S(C)(=O)=O	CC(=O)C=C(O)S(C)(=O)=O	-11.2	-11.2
CC(=O)CC(=O)S(C)(=O)=O	CC(=O)C=C(O)S(C)(=O)=O	-0.9	-0.2
CC(O)=CC(=O)S(C)=O	CC(=O)C=C(O)S(C)=O	2.6	2.4
C=C(O)CC(=O)S(C)=O	CC(=O)C=C(O)S(C)=O	-10.1	-10.4
C=C(O)C=C(O)S(C)=O	CC(=O)C=C(O)S(C)=O	-15.4	-15.9
CC(=O)CC(=O)S(C)=O	CC(=O)C=C(O)S(C)=O	0.9	1.0